Calculated geometry of C=C(F)[C@]12[C@H](CCN1CCO)NC[C@@]2(O)/C=N\O, C11H18FN3O3 (gas phase, Å, at the energy minimum):

36
C=C(F)[C@]12[C@H](CCN1CCO)NC[C@@]2(O)/C=N\O
C 2.0859 -1.6790 -0.2430
C -0.2851 -1.0546 1.9117
C 1.0535 1.5711 -0.3912
N 0.1260 -0.6277 -0.9666
H -1.2787 0.7942 -1.5815
H 0.8137 1.8942 2.2221
C -0.7143 -0.0351 -1.9958
H -0.5703 2.8119 -0.0003
H -0.7666 -1.1281 2.8834
H -0.6888 -1.8140 1.2422
H -2.3767 0.6251 1.4280
H -1.8824 -0.3475 -4.3223
H -2.5227 1.4678 4.0506
O -1.7680 0.5277 0.6876
H -1.1731 -1.9777 -2.8272
H 1.4839 -0.6689 2.8253
H 1.7663 -2.6400 0.1550
O -2.0856 1.0621 3.2988
N 1.1644 -1.1922 2.0211
H -0.1033 0.3570 -2.8248
H 2.5813 0.0175 1.0405
H -2.3952 -1.3262 -1.7345
H 3.1573 -1.7223 -0.4262
C 0.4157 2.7322 -0.4298
C -0.1384 1.3816 2.2667
C -0.4897 0.3164 1.2415
C -1.6962 -1.0658 -2.5256
H 1.8795 -0.6773 -2.1646
C 0.5818 0.2432 0.1256
H 0.8683 3.5932 -0.8969
F 2.2776 1.4796 -0.9741
C 1.7214 -0.6008 0.7927
C 1.2989 -1.3219 -1.4914
H 0.9886 -2.2014 -2.0541
N -0.8555 1.7572 3.2527
O -2.4735 -0.5514 -3.5955

Rotational constants (GHz): 0.542, 0.358, 0.310